**Reaction enthalpies from bond strengths, computed (gas phase, 298.15 K, bond dissociation enthalpies in kJ/mol, ±2 kJ/mol)**

Clc1ncccc1Br + bromine (BrBr) → hydrogen bromide (Br) + Clc1nccc(Br)c1Br: ΔH -32.5 kJ/mol
  broken: H-C in Clc1ncccc1Br 475.3, Br-Br in bromine (BrBr) 192.5
  formed: H-Br in hydrogen bromide (Br) 364.7, C-Br in Clc1nccc(Br)c1Br 335.6